## Computed conformers (isolated molecules, atoms numbered as in the SMILES, hydrogens last, ±0.4 kJ/mol)

### N#C[C@@H]1CCC[C@@H]2SCC[C@H]12

conformer: shape | energy above the lowest (kJ/mol)
1: C2 on C3 equatorial; S8 on C7 equatorial; C10 on C11 axial | 0.0
2: C2 on C3 axial; S8 on C7 axial; C10 on C11 equatorial | 8.1
3: differs in other angles | 16.3

### N#C[C@@H]1CCC[C@H]2SCC[C@@H]12

1: C2 on C3 equatorial; S8 on C7 axial; C10 on C11 equatorial | 0.0
2: C2 on C3 axial; S8 on C7 equatorial; C10 on C11 axial | 7.2
3: differs in other angles | 18.7
4: differs in other angles | 19.4
5: differs in other angles | 24.1

### N#C[C@@H]1CCCC[C@@H](C=O)[C@@H]1C[C@@H]1CC[C@]23CCCS[C@H]2OC[C@H]13

1: C7-C8-C9-O10 114°; C8-C11-C12-C13 68°; C11-C12-C13-C14 -174° | 0.0
2: C7-C8-C9-O10 104°; C8-C11-C12-C13 66°; C11-C12-C13-C14 -177°; C15 on C16 axial; C24 on C16 equatorial; O22 on C21 axial | 3.4
3: C7-C8-C9-O10 140°; C8-C11-C12-C13 54°; C11-C12-C13-C14 176°; C15 on C16 axial; C24 on C16 equatorial; O22 on C21 axial | 5.4
4: C7-C8-C9-O10 8°; C8-C11-C12-C13 171°; C11-C12-C13-C14 -64° | 10.0
5: C7-C8-C9-O10 -6°; C8-C11-C12-C13 58°; C11-C12-C13-C14 178° | 16.4

### N#C[C@@H]1CCCC[C@@H](C=O)[C@@H]1C[C@H]1CC[C@]23CCCS[C@@H]2OC[C@H]13

1: C7-C8-C9-O10 107°; C8-C11-C12-C13 63°; C11-C12-C13-C14 68°; C15 on C16 axial; C24 on C16 equatorial; O22 on C21 equatorial | 0.0
2: C7-C8-C9-O10 118°; C8-C11-C12-C13 -69°; C11-C12-C13-C14 151°; C15 on C16 axial; C24 on C16 equatorial; O22 on C21 equatorial | 2.9
3: C7-C8-C9-O10 -4°; C8-C11-C12-C13 171°; C11-C12-C13-C14 -174°; C15 on C16 axial; C24 on C16 equatorial; O22 on C21 equatorial | 5.5
4: C7-C8-C9-O10 111°; C8-C11-C12-C13 71°; C11-C12-C13-C14 63°; C15 on C16 axial; C24 on C16 equatorial; O22 on C21 equatorial | 7.8
5: C7-C8-C9-O10 121°; C8-C11-C12-C13 152°; C11-C12-C13-C14 -178°; C15 on C16 axial; C24 on C16 equatorial; O22 on C21 equatorial | 9.6